Calculated conformers (isolated molecules, atoms numbered as in the SMILES, hydrogens last, ±0.1 kcal/mol)

**FCC[P@@H]c1ccncc1**

conformer,shape,relative energy (kcal/mol)
1,F1-C2-C3-P4 -179°; C2-C3-P4-C5 -53°; C3-P4-C5-C6 -71°,0.00
2,F1-C2-C3-P4 61°; C2-C3-P4-C5 -177°; C3-P4-C5-C6 99°,1.03
3,F1-C2-C3-P4 176°; C2-C3-P4-C5 76°; C3-P4-C5-C6 76°,1.15
4,F1-C2-C3-P4 -61°; C2-C3-P4-C5 97°; C3-P4-C5-C6 95°,1.37
5,F1-C2-C3-P4 57°; C2-C3-P4-C5 66°; C3-P4-C5-C6 82°,1.50

**FCP**

conformer,shape,relative energy (kcal/mol)
1,F1-C2-P3-H6 47°,0.00
2,F1-C2-P3-H6 -177°,1.65

**FC[P@@H]CCCl**

conformer,shape,relative energy (kcal/mol)
1,F1-C2-P3-C4 -56°; C2-P3-C4-C5 58°; P3-C4-C5-Cl6 174°,0.00
2,F1-C2-P3-C4 -47°; C2-P3-C4-C5 -100°; P3-C4-C5-Cl6 65°,0.16
3,F1-C2-P3-C4 -50°; C2-P3-C4-C5 -178°; P3-C4-C5-Cl6 -63°,0.55
4,F1-C2-P3-C4 -50°; C2-P3-C4-C5 74°; P3-C4-C5-Cl6 68°,0.78
5,F1-C2-P3-C4 82°; C2-P3-C4-C5 -81°; P3-C4-C5-Cl6 -177°,1.71

**FC[P@@H]Cc1ccccc1**

conformer,shape,relative energy (kcal/mol)
1,F1-C2-P3-C4 -48°; C2-P3-C4-C5 -69°; P3-C4-C5-C6 -79°,0.00
2,F1-C2-P3-C4 -49°; C2-P3-C4-C5 166°; P3-C4-C5-C6 84°,1.08
3,F1-C2-P3-C4 73°; C2-P3-C4-C5 48°; P3-C4-C5-C6 83°,1.38
4,F1-C2-P3-C4 81°; C2-P3-C4-C5 168°; P3-C4-C5-C6 82°,2.82
5,F1-C2-P3-C4 176°; C2-P3-C4-C5 46°; P3-C4-C5-C6 -102°,2.84

**F[P@@H]CC1CCC1**

conformer,shape,relative energy (kcal/mol)
1,F1-P2-C3-C4 49°; P2-C3-C4-C5 174°,0.00
2,F1-P2-C3-C4 166°; P2-C3-C4-C5 -71°,0.84
3,F1-P2-C3-C4 -86°; P2-C3-C4-C5 49°,1.46
4,F1-P2-C3-C4 169°; P2-C3-C4-C5 173°,2.00
5,F1-P2-C3-C4 66°; P2-C3-C4-C5 67°,2.07

**F[P@@H]Cc1ccc(F)cc1**

conformer,shape,relative energy (kcal/mol)
1,F1-P2-C3-C4 165°; P2-C3-C4-C5 85°,0.00
2,F1-P2-C3-C4 52°; P2-C3-C4-C5 96°,0.41
3,F1-P2-C3-C4 -76°; P2-C3-C4-C5 87°,0.75